Calculated effects of one substituent (gas phase, 298.15 K, ±0.6 kcal/mol)

Loss of water:

substituent,molecule,product,reaction enthalpy (kcal/mol)
nitro,CC(=O)NCC(CO)[N+](=O)[O-],C=C(CNC(C)=O)[N+](=O)[O-] + O,14.1
2-thienyl,CC(=O)NCC(CO)c1cccs1,C=C(CNC(C)=O)c1cccs1 + O,9.7
H,CC(=O)NCCCO,C=CCNC(C)=O + O,10.4
difluoromethyl,CC(=O)NCC(CO)C(F)F,C=C(CNC(C)=O)C(F)F + O,13.6
methyl,CC(=O)NCC(C)CO,C=C(C)CNC(C)=O + O,11.4
isopropyl,CC(=O)NCC(CO)C(C)C,C=C(CNC(C)=O)C(C)C + O,10.1
amino,CC(=O)NCC(N)CO,C=C(N)CNC(C)=O + O,4.8

Proton affinity:

substituent,molecule,product,proton affinity (kcal/mol)
acetoxy,COCC(=N)OC(C)=O,COCC(=[NH2+])OC(C)=O,228.1
H,COCC=N,COCC=[NH2+],221.5
dimethylphosphino,COCC(=N)P(C)C,COCC(=[NH2+])P(C)C,232.2
silyl,COCC(=N)[SiH3],COCC(=[NH2+])[SiH3],226.5
isopropenyl,C=C(C)C(=N)COC,C=C(C)C(=[NH2+])COC,230.7
dimethylamino,COCC(=N)N(C)C,COCC(=[NH2+])N(C)C,244.3
4-fluorophenyl,COCC(=N)c1ccc(F)cc1,COCC(=[NH2+])c1ccc(F)cc1,230.7
4-methoxyphenyl,COCC(=N)c1ccc(OC)cc1,COCC(=[NH2+])c1ccc(OC)cc1,237.8
methylthio,COCC(=N)SC,COCC(=[NH2+])SC,228.2